## Conformers (calculated, isolated molecules, atoms numbered as in the SMILES, hydrogens last, ±0.4 kJ/mol)

### CO[C@]1(COCN)OC[C@H]2CN[C@]2(P(C)C)[C@H]1CN

conformer: shape, relative energy (kJ/mol)
1: C1-O2-C3-C4 -55°; O2-C3-C4-O5 -37°; C3-C4-O5-C6 -63°; C4-O5-C6-N7 -53°; O5-C6-N7-H27 -54°, 0.00
2: C1-O2-C3-C4 59°; O2-C3-C4-O5 -74°; C3-C4-O5-C6 178°; C4-O5-C6-N7 178°; O5-C6-N7-H27 -58°, 6.83
3: C1-O2-C3-C4 61°; O2-C3-C4-O5 -178°; C3-C4-O5-C6 -168°; C4-O5-C6-N7 82°; O5-C6-N7-H27 64°, 7.19
4: C1-O2-C3-C4 60°; O2-C3-C4-O5 179°; C3-C4-O5-C6 103°; C4-O5-C6-N7 67°; O5-C6-N7-H27 78°, 8.10
5: C1-O2-C3-C4 58°; O2-C3-C4-O5 172°; C3-C4-O5-C6 132°; C4-O5-C6-N7 -75°; O5-C6-N7-H27 -56°, 8.45

### CO[C@]1(COCN)OC[C@H]2CN[C@@]2(P(C)C)[C@H]1CN

1: C1-O2-C3-C4 50°; O2-C3-C4-O5 45°; C3-C4-O5-C6 -172°; C4-O5-C6-N7 180°; O5-C6-N7-H27 61°; hydrogen bond N19-H···O5 2.13 Å, 0.00
2: C1-O2-C3-C4 157°; O2-C3-C4-O5 178°; C3-C4-O5-C6 109°; C4-O5-C6-N7 77°; O5-C6-N7-H27 -66°; hydrogen bond N12-H···O5 2.08 Å, 11.11
3: C1-O2-C3-C4 158°; O2-C3-C4-O5 56°; C3-C4-O5-C6 -91°; C4-O5-C6-N7 -171°; O5-C6-N7-H27 57°; hydrogen bond N19-H···O5 2.03 Å, 11.16
4: C1-O2-C3-C4 78°; O2-C3-C4-O5 -54°; C3-C4-O5-C6 -84°; C4-O5-C6-N7 -163°; O5-C6-N7-H27 55°; hydrogen bond N19-H···N12 2.26 Å, 15.70
5: C1-O2-C3-C4 165°; O2-C3-C4-O5 165°; C3-C4-O5-C6 -175°; C4-O5-C6-N7 178°; O5-C6-N7-H27 -61°; hydrogen bond N12-H···O5 2.25 Å, 20.55

### CO[C@]1(COCN)OC[C@@H]2CN[C@]2(P(C)C)[C@@H]1CN

1: C1-O2-C3-C4 64°; O2-C3-C4-O5 -180°; C3-C4-O5-C6 -127°; C4-O5-C6-N7 -72°; O5-C6-N7-H27 -53°; hydrogen bond N12-H···O2 2.26 Å, 0.00
2: C1-O2-C3-C4 51°; O2-C3-C4-O5 52°; C3-C4-O5-C6 125°; C4-O5-C6-N7 -160°; O5-C6-N7-H27 -63°, 1.48
3: C1-O2-C3-C4 60°; O2-C3-C4-O5 169°; C3-C4-O5-C6 73°; C4-O5-C6-N7 50°; O5-C6-N7-H27 -71°, 6.65
4: C1-O2-C3-C4 49°; O2-C3-C4-O5 50°; C3-C4-O5-C6 151°; C4-O5-C6-N7 -66°; O5-C6-N7-H27 80°; hydrogen bond N7-H···N19 2.22 Å; hydrogen bond N12-H···O2 2.26 Å, 14.42
5: C1-O2-C3-C4 51°; O2-C3-C4-O5 51°; C3-C4-O5-C6 179°; C4-O5-C6-N7 180°; O5-C6-N7-H27 59°; hydrogen bond N12-H···O2 2.27 Å; hydrogen bond N19-H···O5 2.25 Å, 18.94

### CO[C@]1(COCN)OC[C@@H]2CN[C@@]2(P(C)C)[C@H]1CN

1: C1-O2-C3-C4 52°; O2-C3-C4-O5 47°; C3-C4-O5-C6 176°; C4-O5-C6-N7 -74°; O5-C6-N7-H27 69°; hydrogen bond N19-H···O5 2.21 Å, 0.00
2: C1-O2-C3-C4 67°; O2-C3-C4-O5 -175°; C3-C4-O5-C6 92°; C4-O5-C6-N7 -111°; O5-C6-N7-H27 57°; O2 on C3 axial; C4 on C3 equatorial; C11 on C10 equatorial; N12 on C13 equatorial; P14 on C13 axial; C18 on C17 axial; hydrogen bond N7-H···O8 2.28 Å, 5.98
3: C1-O2-C3-C4 79°; O2-C3-C4-O5 -172°; C3-C4-O5-C6 -166°; C4-O5-C6-N7 77°; O5-C6-N7-H27 51°; hydrogen bond N19-H···O5 2.10 Å, 11.04
4: C1-O2-C3-C4 51°; O2-C3-C4-O5 48°; C3-C4-O5-C6 175°; C4-O5-C6-N7 -68°; O5-C6-N7-H27 -82°; hydrogen bond N19-H···N12 2.25 Å, 12.58
5: C1-O2-C3-C4 167°; O2-C3-C4-O5 67°; C3-C4-O5-C6 -71°; C4-O5-C6-N7 -49°; O5-C6-N7-H27 69°, 13.14

### CO[C@]1(COc2ccc(C(C)(C)C)cc2)SCNCCC[C@H]1C

1: C1-O2-C3-C4 52°; O2-C3-C4-O5 168°; C3-C4-O5-C6 -178°; C4-O5-C6-C7 -2°; C8-C9-C10-C11 121°, 0.00
2: C1-O2-C3-C4 55°; O2-C3-C4-O5 -79°; C3-C4-O5-C6 177°; C4-O5-C6-C7 -176°; C8-C9-C10-C11 3°, 2.47
3: C1-O2-C3-C4 48°; O2-C3-C4-O5 45°; C3-C4-O5-C6 179°; C4-O5-C6-C7 179°; C8-C9-C10-C11 -62°, 3.69
4: C1-O2-C3-C4 54°; O2-C3-C4-O5 -80°; C3-C4-O5-C6 176°; C4-O5-C6-C7 -176°; C8-C9-C10-C11 -179°, 5.16

### CO[C@]1(COc2ccc(C(C)(C)C)cc2)SCNCCC[C@@H]1C

1: C1-O2-C3-C4 -178°; O2-C3-C4-O5 177°; C3-C4-O5-C6 177°; C4-O5-C6-C7 0°; C8-C9-C10-C11 -1°, 0.00
2: C1-O2-C3-C4 40°; O2-C3-C4-O5 57°; C3-C4-O5-C6 177°; C4-O5-C6-C7 -178°; C8-C9-C10-C11 60°, 0.56
3: C1-O2-C3-C4 53°; O2-C3-C4-O5 169°; C3-C4-O5-C6 178°; C4-O5-C6-C7 4°; C8-C9-C10-C11 -178°, 0.61
4: C1-O2-C3-C4 40°; O2-C3-C4-O5 57°; C3-C4-O5-C6 177°; C4-O5-C6-C7 -178°; C8-C9-C10-C11 -2°, 1.43
5: C1-O2-C3-C4 49°; O2-C3-C4-O5 45°; C3-C4-O5-C6 178°; C4-O5-C6-C7 -1°; C8-C9-C10-C11 119°, 2.59